Tautomers, computed (isolated molecules, 298.15 K, ±3 kJ/mol):

tautomer A: tautomer B; ΔH (A to B) (kJ/mol); ΔG (A to B) (kJ/mol); B at equilibrium (%)
C=C(O)Nc1cc(CC)cc(C(=O)OC)c1: CCc1cc(NC(C)=O)cc(C(=O)OC)c1; -102; -105; >99
CCc1cc(N=C(C)O)cc(C(=O)OC)c1: CCc1cc(NC(C)=O)cc(C(=O)OC)c1; -43; -45; >99
CCNS(=O)(=O)C=C(C)O: CCNS(=O)(=O)CC(C)=O; -18; -20; >99
C=C(O)CS(=O)(=O)NCC: CCNS(=O)(=O)CC(C)=O; -42; -45; >99
OC1=CC(c2ccccc2)CCN1Br: O=C1CC(c2ccccc2)CCN1Br; -82; -81; >99